## Isomers (calculated, gas phase, 298.15 K)

### C5H7NO5 (±0.2 kcal/mol)

isomer,enthalpy above the lowest of these (kcal/mol)
O=C(O)C/C=C(\O)C[N+](=O)[O-],0.0
O=C(O)C/C=C(/O)C[N+](=O)[O-],3.2

### C8H11N3O (±0.5 kcal/mol)

isomer,enthalpy above the lowest of these (kcal/mol)
CC(=O)Nc1cccc(CN)n1,0.0
CC(=O)Nc1ccccc1NN,23.4
CN(/C=N/O)c1ccccc1N,52.2

### C5H6FNO3 (±0.2 kcal/mol)

isomer,enthalpy above the lowest of these (kcal/mol)
C=CO[C@@H](/C=C/F)[N+](=O)[O-],0.0
C=CO[C@@H](/C=C\F)[N+](=O)[O-],0.1

### C9H11BClN3O4S (±0.3 kcal/mol)

isomer,enthalpy above the lowest of these (kcal/mol)
O=Cc1cncc(NCS[C@@]2(Cl)C[C@]2(O)B(O)O)n1,0.0
O=Cc1cncc(NCS[C@@]2(Cl)C[C@@]2(O)B(O)O)n1,2.3

### C8H13F3S (±0.5 kcal/mol)

isomer,enthalpy above the lowest of these (kcal/mol)
CS[C@H]1CC[C@H](C(F)(F)F)CC1,0.0
CS[C@@H]1CCC[C@H](C(F)(F)F)C1,0.1
CS[C@@H]1CCCC[C@@H]1C(F)(F)F,3.3
C[C@@H]1CCC[C@@H](C(F)(F)F)CS1,4.6

### C11H11NO (±0.2 kcal/mol)

isomer,enthalpy above the lowest of these (kcal/mol)
Cc1ccc(CO/C=C/C#N)cc1,0.0
Cc1ccc(CO/C=C\C#N)cc1,1.0

### C10H11Cl2NO (±0.6 kcal/mol)

isomer,enthalpy above the lowest of these (kcal/mol)
O=C(CCCl)NCc1ccc(Cl)cc1,0.0
CN(CCl)C(=O)Cc1ccc(Cl)cc1,6.1
O=CN(CCCl)Cc1ccc(Cl)cc1,8.9
N=C(CCCl)OCc1ccc(Cl)cc1,17.3
CO/C(CCl)=N/Cc1ccc(Cl)cc1,28.4

### C15H14 (±0.7 kcal/mol)

isomer,enthalpy above the lowest of these (kcal/mol)
C/C=C/c1cccc(-c2ccccc2)c1,0.0
C=CCc1ccc(-c2ccccc2)cc1,4.6
c1ccc([C@H]2C[C@H]2c2ccccc2)cc1,12.3
C#C[C@@H]1CCC[C@H]1C#Cc1ccccc1,69.6